## Calculated geometry (isolated molecules, Å, at the energy minimum)

46
C16H22ClN3O2S2
H 0.193 -4.240 -1.022
O 0.586 0.138 4.211
H 1.530 -1.271 0.924
N -0.914 -2.302 -3.517
C 0.161 1.080 -0.221
C -0.864 -0.701 1.401
C 1.508 -0.289 1.389
H -0.477 1.914 4.358
C -0.386 1.038 3.709
C 0.260 -1.091 -1.814
H -0.787 -1.110 2.408
H 1.860 0.006 -0.995
H 2.101 2.032 0.125
H -1.585 2.323 0.037
H -1.337 0.509 3.755
H -0.597 -0.270 -3.613
S -2.565 -0.163 1.180
H -0.657 -1.508 0.704
H 0.713 2.239 2.313
H -3.303 0.844 -0.820
H 3.641 1.275 2.799
H -1.041 -5.525 -2.655
N 0.489 -2.203 -1.110
C 0.767 3.570 -0.304
H -0.228 3.901 -0.571
H 0.930 0.869 -2.193
C -0.430 -1.165 -3.028
N 2.648 -0.008 1.888
C 0.004 -3.344 -1.600
C -2.351 0.416 -0.511
C -0.107 1.530 2.295
H -2.129 -0.422 -1.168
C 1.078 2.285 -0.135
H 1.449 0.528 4.041
C -1.245 -4.699 -3.333
S 1.870 4.923 -0.135
H -0.795 -4.917 -4.300
C 0.842 0.211 -1.330
C -0.706 -3.410 -2.797
C 0.174 0.430 1.247
O 2.719 1.255 2.529
H -2.320 -4.620 -3.482
H 2.940 4.203 0.222
Cl -1.363 2.163 -2.275
H -0.995 2.083 1.987
C -1.281 1.492 -0.594

Structure: Cc1cnc(C[C@@]2(/C=C/S)[C@@H](Cl)CSC[C@]2(/C=N\O)CCO)cn1

30
C16H14
C -0.114 -3.162 0.107
C 1.014 2.237 1.865
C -0.541 -2.095 -0.678
H 1.035 3.856 -0.369
C -2.770 -2.372 0.225
H -2.222 -0.869 -1.203
H -3.024 -3.959 1.653
C 0.572 1.071 -2.252
H 0.694 -0.223 0.867
H 0.749 3.154 -2.725
C -2.332 -3.440 1.005
C -1.881 -1.706 -0.606
C 0.885 1.862 0.402
C 0.899 2.812 -0.614
H 1.706 1.547 2.351
H 0.048 2.097 2.354
H 0.923 -3.473 0.062
C 0.716 0.518 0.076
C -1.002 -3.833 0.944
C 0.562 0.106 -1.245
C 1.465 3.604 2.110
H -3.804 -2.061 0.267
C 1.835 4.733 2.312
C 0.741 2.413 -1.937
C 0.414 -1.360 -1.582
H 0.449 0.767 -3.283
H 2.163 5.725 2.498
H 0.079 -1.447 -2.618
H 1.393 -1.843 -1.531
H -0.652 -4.661 1.546

Structure: C#CCc1cccc(Cc2ccccc2)c1

8
C2H3FO2
H -0.040 -1.372 0.826
C -0.611 -0.469 0.624
H -0.243 1.319 -0.755
O 1.244 -0.047 -0.749
F -0.769 0.240 1.802
H -1.605 -0.727 0.260
O 1.916 0.681 -1.648
C 0.108 0.375 -0.360

Structure: [O-]/[O+]=C/CF

25
C7H12N4O2
C 0.793 -1.748 2.897
C -2.460 2.086 0.038
H 1.107 -2.753 2.628
H 1.293 1.451 -2.369
H 2.102 0.499 -0.216
H -3.396 1.565 0.227
H -0.269 -1.758 3.135
H 1.331 -1.418 3.782
H -0.158 0.964 0.446
N -0.823 -2.321 -1.862
N 0.797 0.596 -2.591
O -2.054 1.056 -2.088
O 0.902 0.460 1.987
H 1.332 -2.247 0.457
C -1.664 1.278 -0.953
N -0.470 0.805 -0.505
C 1.022 -0.745 1.800
C 0.366 -0.022 -1.358
C 1.620 -0.416 -0.559
H -2.699 3.048 -0.409
H -0.029 0.856 -3.119
H 2.286 -0.940 -1.238
H -1.934 2.237 0.977
C -0.349 -1.280 -1.694
N 1.355 -1.252 0.588

Structure: CC(=O)NC[C@@](N)(C#N)NC(C)=O

20
C8H9F3
C -1.464 0.750 -1.828
F -2.744 -1.227 -1.787
F -3.364 0.342 -3.129
C 1.365 0.630 1.929
H 1.192 -1.833 0.036
H -0.106 -0.966 1.969
H 2.572 -1.191 2.035
H 1.338 0.764 3.008
H 1.357 -0.182 -0.595
C 2.368 -0.382 1.335
C 1.285 -0.785 0.310
H 1.453 1.602 1.445
H -1.084 1.567 -2.427
C -1.217 0.644 -0.549
C -2.297 -0.246 -2.567
C 0.232 -0.198 1.270
C -0.957 0.526 0.725
F -1.602 -0.809 -3.566
H 3.309 0.004 0.953
H -1.638 0.990 1.432

Structure: FC(F)(F)C=C=CC1CCC1

41
C14H18N6O3
N 1.935 1.712 -0.604
H -0.360 -1.481 -3.535
H 3.565 -3.079 -3.720
H 0.160 0.701 2.594
H -4.147 1.453 0.722
H 0.096 4.134 0.490
C 2.779 -1.348 -2.977
O 2.944 -0.221 -2.567
H 0.347 -2.795 2.787
N -0.832 -0.316 -1.044
H 4.710 -1.879 -3.221
H -1.865 1.556 -0.201
O -2.338 -1.180 2.868
H -3.846 0.140 -0.417
C 0.632 3.223 0.289
C 1.487 2.974 -0.761
C -0.767 -1.369 1.070
H -2.110 2.591 1.831
N 0.161 -2.237 0.661
H 2.491 1.163 -1.242
O 1.580 -1.910 -3.226
C -1.709 1.578 1.921
C 0.599 -2.147 -0.588
H 1.807 3.585 -1.586
H -0.053 2.382 3.030
H -2.214 1.109 2.763
H 0.635 -0.063 -3.152
N 3.772 -2.230 -3.231
N 1.415 1.111 0.480
C -1.226 -0.332 0.236
N -0.421 -2.330 3.236
C 0.619 2.024 1.035
H -0.759 -2.646 4.126
H 1.371 -2.836 -0.897
C -2.079 0.861 0.613
C 0.444 -1.104 -2.907
H -3.837 -0.180 1.330
C -3.573 0.540 0.560
C -1.267 -1.605 2.470
C 0.060 -1.208 -1.457
C -0.206 1.660 2.226

Structure: C[C@@H](CCc1cc[nH]n1)c1nc(COC(N)=O)cnc1C(N)=O